## Tautomeric equilibria, computed (gas phase, 298.15 K, from a machine-learned potential, ±2 kJ/mol)

{"tautomer_a": "Sc1cccc(S)n1", "tautomer_b": "S=C1C=CCC(=S)N1", "delta_h_a_to_b_kj_per_mol": 33.5, "delta_g_a_to_b_kj_per_mol": 32.3, "b_at_equilibrium": "<1"}
{"tautomer_a": "Sc1cccc(S)n1", "tautomer_b": "S=c1cccc(S)[nH]1", "delta_h_a_to_b_kj_per_mol": 21.9, "delta_g_a_to_b_kj_per_mol": 19.0, "b_at_equilibrium": "<1"}
{"tautomer_a": "Sc1cccc(S)n1", "tautomer_b": "S=C1C=CCC(S)=N1", "delta_h_a_to_b_kj_per_mol": 92.3, "delta_g_a_to_b_kj_per_mol": 90.0, "b_at_equilibrium": "<1"}
{"tautomer_a": "Sc1cccc(S)n1", "tautomer_b": "S=C1CC=CC(S)=N1", "delta_h_a_to_b_kj_per_mol": 101.9, "delta_g_a_to_b_kj_per_mol": 100.2, "b_at_equilibrium": "<1"}
{"tautomer_a": "Brc1ccc(Cc2ccccc2)nc1", "tautomer_b": "BrC1=CNC(=Cc2ccccc2)C=C1", "delta_h_a_to_b_kj_per_mol": 77.3, "delta_g_a_to_b_kj_per_mol": 76.6, "b_at_equilibrium": "<1"}
{"tautomer_a": "C#Cc1ccc(C(C)=O)cn1", "tautomer_b": "C#Cc1ccc(C(=C)O)cn1", "delta_h_a_to_b_kj_per_mol": 49.0, "delta_g_a_to_b_kj_per_mol": 50.7, "b_at_equilibrium": "<1"}
{"tautomer_a": "C#Cc1ccc(Cc2ccccc2)nc1", "tautomer_b": "C#CC1=CNC(=Cc2ccccc2)C=C1", "delta_h_a_to_b_kj_per_mol": 68.4, "delta_g_a_to_b_kj_per_mol": 68.2, "b_at_equilibrium": "<1"}
{"tautomer_a": "C#Cc1ccc(NC(C)=O)nc1", "tautomer_b": "C#Cc1ccc(N=C(C)O)nc1", "delta_h_a_to_b_kj_per_mol": 26.0, "delta_g_a_to_b_kj_per_mol": 29.5, "b_at_equilibrium": "<1"}
{"tautomer_a": "C#Cc1ccc(NC(C)=O)nc1", "tautomer_b": "C#Cc1ccc(=NC(C)=O)[nH]c1", "delta_h_a_to_b_kj_per_mol": 36.5, "delta_g_a_to_b_kj_per_mol": 38.8, "b_at_equilibrium": "<1"}
{"tautomer_a": "C#Cc1ccc(NC(C)=O)nc1", "tautomer_b": "C#Cc1ccc(NC(=C)O)nc1", "delta_h_a_to_b_kj_per_mol": 90.0, "delta_g_a_to_b_kj_per_mol": 93.6, "b_at_equilibrium": "<1"}
{"tautomer_a": "C#Cc1ccc(NC(C)=O)nc1", "tautomer_b": "C#Cc1ccc(=NC(=C)O)[nH]c1", "delta_h_a_to_b_kj_per_mol": 143.7, "delta_g_a_to_b_kj_per_mol": 147.1, "b_at_equilibrium": "<1"}